Reaction enthalpies from bond strengths (computed, gas phase, 298.15 K, bond dissociation enthalpies in kcal/mol, machine-learned potential, ±0.5 kcal/mol):

NNC1CNCSC1 + hydrogen, [H][H] → C1CNCSC1 + hydrazine, NN; broken C-N in NNC1CNCSC1 66.7, H-H in hydrogen, [H][H] 104.1; formed C-H in C1CNCSC1 98.7, N-H in hydrazine, NN 82.2; ΔH 170.8 - 180.9 = -10.1 kcal/mol